## Calculated vibrations of ClC[C@H]1CC[C@@H]1c1ccccc1, C11H13Cl (gas phase, harmonic)

Harmonic vibrations (cm^-1): 29, 52, 89, 129, 174, 213, 246, 337, 364, 411, 476, 529, 600, 627, 634, 708, 711, 760, 765, 815, 859, 874, 918, 927, 948, 977, 988, 1005, 1019, 1030, 1051, 1058, 1083, 1108, 1148, 1173, 1200, 1210, 1220, 1240, 1248, 1256, 1264, 1286, 1314, 1322, 1351, 1375, 1411, 1482, 1488, 1491, 1512, 1535, 1631, 1653, 3033, 3065, 3071, 3072, 3081, 3124, 3137, 3140, 3169, 3172, 3186, 3195, 3207
Zero-point energy: 556 kJ/mol
Entropy at 298.15 K (vibrations below 60 cm^-1 counted as 60): 433.9 J/(mol K)
Rotational constants (GHz): 1.499, 0.466, 0.401